Computed bonds broken and formed (isolated molecules, 298.15 K, bond dissociation enthalpies in kJ/mol, from a machine-learned potential, ±3 kJ/mol)

O=CCC=Cc1cccc(Cc2ccccc2)c1 + hydrogen sulfide (S) -> thiophenol (Sc1ccccc1) + Cc1cccc(C=CCC=O)c1: ΔH 21 kJ/mol
  broken: C-C in O=CCC=Cc1cccc(Cc2ccccc2)c1 382, S-H in hydrogen sulfide (S) 380
  formed: C-S in thiophenol (Sc1ccccc1) 366, C-H in Cc1cccc(C=CCC=O)c1 375